## Tautomers (calculated, isolated molecules, 298.15 K, from a machine-learned potential, ±2 kJ/mol)

tautomer A: tautomer B; ΔH (A to B) (kJ/mol); ΔG (A to B) (kJ/mol)
CC(=O)Oc1ccnc(Br)c1: C=C(O)Oc1ccnc(Br)c1; 102.7; 104.4
CC(=O)Oc1ccnc(C(=O)O)c1: C=C(O)Oc1ccnc(C(=O)O)c1; 103.7; 105.4